Bonds broken and formed, computed (gas phase, 298.15 K, bond dissociation enthalpies in kcal/mol, from a machine-learned potential, ±0.5 kcal/mol)

Cc1coc(C=O)n1 + ClCl -> Cl + Cc1nc(C=O)oc1Cl; broken H-C in Cc1coc(C=O)n1 121.3, Cl-Cl in ClCl 57.8; formed H-Cl in Cl 103.0, C-Cl in Cc1nc(C=O)oc1Cl 101.8; ΔH 179.1 - 204.8 = -25.7 kcal/mol

Cc1coc(CN)n1 + CCl -> C + Cc1nc(CN)oc1Cl; broken H-C in Cc1coc(CN)n1 121.0, C-Cl in CCl 83.6; formed H-C in C 104.7, C-Cl in Cc1nc(CN)oc1Cl 101.9; ΔH 204.6 - 206.6 = -2.0 kcal/mol